# Conformers of COC(=O)[C@@]12CCN[C@@H]1[C@H](Br)N[C@H](C#N)C2 (calculated, gas phase, atoms numbered as in the SMILES, hydrogens last, ±0.1 kcal/mol)

conformer: shape | ΔE (kcal/mol)
1: C1-O2-C3-O4 0°; O2-C3-C5-C6 -59° | 0.00
2: C1-O2-C3-O4 0°; O2-C3-C5-C6 108° | 0.87
3: C1-O2-C3-O4 0°; O2-C3-C5-C6 31° | 2.00
4: C1-O2-C3-O4 -1°; O2-C3-C5-C6 -179° | 2.03